**Enthalpies of isomers of C6H16BN5O2, calculated (gas phase, 298.15 K, ±0.2 kcal/mol)**

isomer,ΔH relative to the lowest isomer listed (kcal/mol)
C[C@@]12NN[C@](N)(NN)[C@@H]1C[C@@H]2B(O)O,0.0
C[C@@]12NN[C@@](N)(NN)[C@@H]1C[C@@H]2B(O)O,4.5